Calculated acidities (gas phase, 298.15 K, machine-learned potential, ±2 kJ/mol)

O=CC=COCC(=O)O:

ion formed: atom; deprotonation enthalpy (kJ/mol)
- O=CC=COCC(=O)[O-]: O; 1376
- O=CC=CO[CH-]C(=O)O: C; 1468

CC(C)COC(=O)CC#N:

- CC(C)COC(=O)[CH-]C#N: C; 1422

CN(C)CN=Cc1ccc(N)cc1:

- CN(C)CN=Cc1ccc([NH-])cc1: N; 1482

CC(C)(C)CCCCCO:

- CC(C)(C)CCCCC[O-]: O; 1569

CC(C)c1cnc2cccc(F)c2c1NCc1ccccc1:

- CC(C)c1cnc2cccc(F)c2c1[N-]Cc1ccccc1: N; 1453

CN(C)CC#CC[N+](=O)[O-]:

- CN(C)CC#C[CH-][N+](=O)[O-]: C; 1421

CN(c1ccc2ncccc2c1)c1c[nH]cn1:

- CN(c1ccc2ncccc2c1)c1c[n-]cn1: N; 1417

CC(=O)C1CCC(C(F)(F)F)C1:

- [CH2-]C(=O)C1CCC(C(F)(F)F)C1: C; 1501
- CC(=O)[C-]1CCC(C(F)(F)F)C1: C; 1509

CC(C)C1CC(C=O)CCC1N(C)C:

- CC(C)C1C[C-](C=O)CCC1N(C)C: C; 1512